## Computed bonds broken and formed (isolated molecules, 298.15 K, bond dissociation enthalpies in kJ/mol, ±1.9 kJ/mol)

NC(=O)NCCO + C -> CCNC(N)=O + CO: ΔH 30.8 kJ/mol
  broken: C-C in NC(=O)NCCO 345.5, C-H in C 438.0
  formed: C-C in CCNC(N)=O 351.1, C-H in CO 401.6